## Reaction thermochemistry (computed, gas phase, 298.15 K, ±0.04 eV)

| reaction | type | ΔH (eV) |
| --- | --- | --- |
| CC(=O)Oc1c[nH]c2cc(C)ccc12 + O (water) ⇌ CC(=O)O (acetic acid) + Cc1ccc2c(O)c[nH]c2c1 | hydrolysis of the C(=O)-O bond | 0.064 |
| CC(=O)Oc1c[nH]c2cc(C)ccc12 + O[N+](=O)[O-] (nitric acid) ⇌ CC(=O)Oc1c[nH]c2cc(C)cc([N+](=O)[O-])c12 + O (water) | nitration of the aromatic ring with nitric acid | -1.258 |
| CC(=O)Oc1c[nH]c2cc(C)ccc12 + ClCl (chlorine) ⇌ CC(=O)Oc1c(Cl)[nH]c2cc(C)ccc12 + Cl (hydrogen chloride) | chlorination of the aromatic ring | -1.116 |
| CC(=O)Oc1c[nH]c2cc(C)ccc12 + C (methane) ⇌ CC (ethane) + Cc1ccc2c(OC=O)c[nH]c2c1 | exchange of groups with methane | 0.430 |